Enthalpies of isomers, computed (gas phase, 298.15 K, from a machine-learned potential, ±0.3 kcal/mol):

**C11H18N5OP**

isomer: enthalpy above the lowest of these (kcal/mol)
CP(C)[C@@H]1C[C@@H](NC(=O)c2ccnnc2)NCN1: 5.4
CP(C)[C@@H]1C[C@H](NC(=O)c2ccnnc2)NCN1: 0.0

**C9H14F2OS**

C=C[C@H](C[C@H](C=C)C(F)F)[S@](C)=O: 1.3
C=C[C@@H](C[C@H](C=C)[S@](C)=O)C(F)F: 1.0
C=C[C@H](C[C@H](C=C)C(F)F)[S@@](C)=O: 0.5
C=C[C@@H](C[C@H](C=C)[S@@](C)=O)C(F)F: 0.0